Bonds broken and formed (calculated, gas phase, 298.15 K, bond dissociation enthalpies in kJ/mol, ±2 kJ/mol)

Clc1cncc(C2CC2)c1 + methane (C) -> methylcyclopropane (CC1CC1) + 3-chloropyridine (Clc1cccnc1); broken C-C in Clc1cncc(C2CC2)c1 473.4, C-H in methane (C) 438.0; formed C-C in methylcyclopropane (CC1CC1) 412.3, C-H in 3-chloropyridine (Clc1cccnc1) 473.6; ΔH 911.4 - 885.9 = 25.5 kJ/mol